**Computed deprotonation enthalpies (gas phase, 298.15 K, machine-learned potential, ±0.02 eV)**

Nc1ncnc(NO)n1

ion formed: atom, deprotonation enthalpy (eV)
Nc1ncnc([N-]O)n1: N, 14.735
[NH-]c1ncnc(NO)n1: N, 14.991
Nc1ncnc(N[O-])n1: O, 15.198

Nc1ncncc1NO

[NH-]c1ncncc1NO: N, 14.912
Nc1ncncc1[N-]O: N, 15.064
Nc1ncncc1N[O-]: O, 15.170

Nc1ncnn1C(F)F

[NH-]c1ncnn1C(F)F: N, 15.109